# Geometry and vibrations (computed, gas phase, Å, at the energy minimum)

## O=[N+]([O-])c1nc(F)c(S(=O)(=O)c2cccnc2)cc1CCO, C12H10FN3O5S

Harmonic vibrations (cm^-1): 23, 28, 48, 53, 67, 74, 113, 136, 147, 174, 186, 192, 216, 228, 269, 295, 316, 332, 358, 389, 402, 415, 430, 450, 466, 474, 496, 542, 580, 612, 623, 639, 686, 710, 714, 753, 761, 793, 811, 821, 847, 874, 955, 958, 972, 992, 1016, 1033, 1042, 1052, 1055, 1120, 1121, 1137, 1154, 1186, 1206, 1222, 1229, 1269, 1272, 1304, 1321, 1357, 1364, 1382, 1395, 1402, 1430, 1446, 1449, 1484, 1498, 1502, 1525, 1605, 1617, 1620, 1621, 1654, 3024, 3062, 3083, 3123, 3184, 3190, 3195, 3210, 3222, 3799
Zero-point energy: 6.112 eV
Entropy at 298.15 K (vibrations below 60 cm^-1 counted as 60): 598.6 J/(mol K)
Rotational constants (GHz): 0.450, 0.166, 0.157

32
O=[N+]([O-])c1nc(F)c(S(=O)(=O)c2cccnc2)cc1CCO
O 1.3496 -2.0449 3.6245
N 1.2439 -2.6641 2.5691
O 1.6205 -3.7998 2.3756
C 0.5947 -1.9671 1.4360
N 1.3130 -2.0209 0.3244
C 0.8061 -1.4376 -0.7243
F 1.5413 -1.4592 -1.8233
C -0.4365 -0.8006 -0.7412
S -1.1296 -0.0692 -2.2032
O -2.3803 0.4927 -1.7952
O -1.0489 -1.0296 -3.2557
C -0.0238 1.2447 -2.5642
C 0.9874 1.0680 -3.5005
C 1.8227 2.1468 -3.7454
C 1.6081 3.3295 -3.0444
N 0.6329 3.5040 -2.1469
C -0.1732 2.4692 -1.9168
C -1.1571 -0.7812 0.4375
C -0.6466 -1.3743 1.5976
C -1.4172 -1.3065 2.8838
C -1.3267 0.0884 3.5080
O -0.0048 0.5673 3.6007
H 1.0954 0.1235 -4.0133
H 2.6246 2.0787 -4.4649
H 2.2481 4.1851 -3.2139
H -0.9742 2.6164 -1.2042
H -2.1264 -0.2999 0.4454
H -2.4658 -1.5297 2.6817
H -1.0577 -2.0513 3.5907
H -1.8145 0.0656 4.4863
H -1.8636 0.8046 2.8860
H 0.5588 -0.1484 3.9099

## O=[N+]([O-])c1nc(S(=O)(=O)NB(O)O)oc1B(O)O, C3H5B2N3O9S

Harmonic vibrations (cm^-1): 11, 30, 42, 56, 80, 101, 102, 160, 181, 197, 221, 234, 274, 300, 337, 339, 360, 365, 443, 495, 500, 506, 542, 561, 578, 588, 590, 629, 649, 658, 676, 696, 728, 740, 788, 827, 852, 976, 1001, 1027, 1030, 1072, 1078, 1106, 1148, 1201, 1256, 1284, 1302, 1348, 1399, 1405, 1467, 1518, 1523, 1559, 1592, 1625, 3594, 3751, 3787, 3878, 3883
Zero-point energy: 3.797 eV
Entropy at 298.15 K (vibrations below 60 cm^-1 counted as 60): 554.9 J/(mol K)
Rotational constants (GHz): 0.584, 0.237, 0.201

23
O=[N+]([O-])c1nc(S(=O)(=O)NB(O)O)oc1B(O)O
O 1.6715 3.5741 -0.6683
N 0.5761 3.0574 -0.4434
O -0.4961 3.5868 -0.6285
C 0.5814 1.7089 0.0806
N -0.6033 1.0836 0.3592
C -0.2175 -0.0659 0.7954
S -1.2562 -1.4222 1.2816
O -0.4545 -2.2372 2.1182
O -2.4731 -0.8228 1.7063
N -1.5356 -2.2018 -0.0954
B -2.6102 -1.9363 -1.0561
O -3.6000 -1.0508 -0.8422
O -2.5181 -2.6656 -2.1952
O 1.1172 -0.2500 0.8225
C 1.6646 0.9212 0.3543
B 3.2510 0.9617 0.2972
O 3.9391 -0.1234 0.7192
O 3.9184 2.0277 -0.1602
H -0.8460 -2.9075 -0.3096
H -3.5757 -0.6458 0.0318
H -3.2476 -2.4941 -2.7929
H 3.3920 -0.8374 1.0484
H 3.3226 2.7397 -0.4230

## O=[N+]([O-])c1nc2c([nH]1)NCCC2, C6H8N4O2

Harmonic vibrations (cm^-1): 81, 84, 169, 172, 225, 316, 341, 363, 393, 481, 489, 540, 602, 612, 642, 690, 723, 755, 775, 845, 879, 889, 964, 1005, 1024, 1096, 1110, 1162, 1201, 1206, 1234, 1282, 1294, 1340, 1376, 1379, 1383, 1421, 1486, 1488, 1499, 1515, 1532, 1567, 1589, 1648, 3000, 3041, 3054, 3097, 3108, 3110, 3570, 3656
Zero-point energy: 4.246 eV
Entropy at 298.15 K (vibrations below 60 cm^-1 counted as 60): 403.3 J/(mol K)
Rotational constants (GHz): 2.725, 0.571, 0.480

20
O=[N+]([O-])c1nc2c([nH]1)NCCC2
O 0.8889 -2.1018 -3.7994
N 0.6652 -0.9530 -3.4702
O 0.6306 0.0207 -4.2302
C 0.4193 -0.6677 -2.0930
N 0.3814 -1.5225 -1.1101
C 0.0974 -0.7606 -0.0091
C -0.0300 0.5651 -0.3676
N 0.1801 0.6207 -1.7120
N -0.2438 1.6360 0.4796
C -0.7351 1.1883 1.7910
C 0.1071 0.0227 2.3016
C -0.0225 -1.2149 1.4050
H 0.1981 1.4104 -2.3336
H -0.8088 2.3694 0.0789
H -1.7835 0.8758 1.7286
H -0.6685 2.0313 2.4750
H -0.2001 -0.2115 3.3198
H 1.1502 0.3413 2.3354
H 0.7558 -1.9406 1.6378
H -0.9819 -1.7089 1.5724

## O=[N+]([O-])c1nc2c(c3ncoc13)CCC2, C9H7N3O3

Harmonic vibrations (cm^-1): 23, 91, 112, 171, 177, 204, 259, 278, 348, 363, 419, 471, 527, 536, 614, 628, 658, 699, 718, 758, 796, 818, 852, 892, 909, 918, 926, 944, 1023, 1040, 1060, 1098, 1123, 1160, 1211, 1228, 1242, 1290, 1306, 1322, 1335, 1354, 1364, 1402, 1438, 1452, 1486, 1490, 1511, 1564, 1611, 1634, 1679, 3043, 3047, 3065, 3110, 3118, 3129, 3279
Zero-point energy: 4.359 eV
Entropy at 298.15 K (vibrations below 60 cm^-1 counted as 60): 436.0 J/(mol K)
Rotational constants (GHz): 0.956, 0.566, 0.359

22
O=[N+]([O-])c1nc2c(c3ncoc13)CCC2
O -0.5205 2.7779 -3.0613
N -1.0086 2.6626 -1.9432
O -1.8169 3.4112 -1.4348
C -0.5571 1.4916 -1.1705
N -0.9207 1.4375 0.0939
C -0.5216 0.3881 0.8144
C 0.2384 -0.6800 0.3350
C 0.6050 -0.6144 -0.9976
N 1.3428 -1.4710 -1.8137
C 1.3493 -0.8623 -2.9471
O 0.6955 0.3290 -3.0142
C 0.2101 0.4935 -1.7525
C 0.4697 -1.7021 1.4042
C 0.1222 -0.9232 2.6920
C -0.8646 0.1785 2.2639
H 1.8180 -1.1861 -3.8599
H 1.4844 -2.0942 1.4003
H -0.2055 -2.5476 1.2535
H 1.0292 -0.4597 3.0794
H -0.2791 -1.5681 3.4697
H -1.9014 -0.1551 2.3461
H -0.7686 1.0942 2.8424

## O=[N+]([O-])c1ncc(B(O)O)cc1/N=N\c1ccccc1, C11H9BN4O4

Harmonic vibrations (cm^-1): 22, 31, 35, 55, 67, 76, 107, 136, 141, 203, 233, 268, 273, 302, 398, 411, 423, 429, 441, 455, 488, 510, 551, 569, 573, 602, 621, 633, 681, 693, 708, 726, 745, 773, 809, 833, 860, 886, 920, 930, 947, 964, 992, 999, 1009, 1017, 1028, 1045, 1099, 1106, 1154, 1172, 1178, 1200, 1205, 1260, 1319, 1323, 1353, 1378, 1390, 1399, 1453, 1474, 1486, 1519, 1575, 1600, 1619, 1625, 1631, 1641, 3158, 3186, 3193, 3198, 3200, 3206, 3213, 3859, 3900
Zero-point energy: 5.573 eV
Entropy at 298.15 K (vibrations below 60 cm^-1 counted as 60): 558.5 J/(mol K)
Rotational constants (GHz): 0.360, 0.341, 0.207

29
O=[N+]([O-])c1ncc(B(O)O)cc1/N=N\c1ccccc1
O -1.6078 -2.7217 1.9891
N -2.2633 -2.6843 0.9536
O -3.2041 -3.3972 0.6727
C -1.8484 -1.6664 -0.0307
N -1.8302 -2.0713 -1.2803
C -1.4293 -1.1825 -2.1898
C -1.0507 0.1288 -1.8914
B -0.6021 1.1608 -2.9869
O -0.6064 0.9108 -4.3251
O -0.1891 2.3784 -2.5533
C -1.0890 0.5087 -0.5502
C -1.4782 -0.4053 0.4238
N -1.7430 0.0147 1.7702
N -0.8515 0.5108 2.4818
C 0.5188 0.4887 2.0626
C 1.2324 1.6786 2.1652
C 2.5759 1.6989 1.8156
C 3.2118 0.5254 1.4200
C 2.5013 -0.6701 1.3729
C 1.1480 -0.6962 1.6871
H -1.4177 -1.5555 -3.2072
H -0.9261 0.0453 -4.5765
H 0.0599 2.9575 -3.2767
H -0.8211 1.5165 -0.2625
H 0.7263 2.5705 2.5072
H 3.1302 2.6247 1.8697
H 4.2625 0.5395 1.1684
H 3.0016 -1.5865 1.0942
H 0.5894 -1.6218 1.6766

## O=[N+]([O-])c1ncc([C@H](Cl)OC(F)(F)F)nn1, C5H2ClF3N4O3

Harmonic vibrations (cm^-1): 20, 23, 35, 43, 79, 107, 142, 186, 208, 283, 286, 332, 384, 420, 455, 487, 501, 596, 627, 636, 648, 663, 742, 749, 791, 840, 853, 885, 908, 978, 1068, 1086, 1119, 1216, 1230, 1250, 1258, 1299, 1320, 1370, 1386, 1406, 1437, 1577, 1607, 1626, 3141, 3202
Zero-point energy: 2.573 eV
Entropy at 298.15 K (vibrations below 60 cm^-1 counted as 60): 502.6 J/(mol K)
Rotational constants (GHz): 1.121, 0.214, 0.200

18
O=[N+]([O-])c1ncc([C@H](Cl)OC(F)(F)F)nn1
O 4.6021 -0.1822 -0.2390
N 3.8596 -0.0332 -1.1922
O 4.1696 0.0671 -2.3640
C 2.4171 0.0328 -0.8832
N 2.0731 0.9267 0.0355
C 0.7746 0.9612 0.2668
C -0.0804 0.0753 -0.4042
C -1.5594 0.0671 -0.1712
Cl -2.2699 1.5019 -0.9531
O -1.7685 0.1032 1.2212
C -2.8856 -0.5290 1.6708
F -3.9935 -0.0377 1.1318
F -2.8519 -1.8304 1.3921
F -2.9274 -0.3698 2.9738
N 0.3678 -0.8030 -1.2850
N 1.6752 -0.8156 -1.5568
H 0.4010 1.6775 0.9856
H -2.0037 -0.8118 -0.6288